## Enthalpies of homolysis (calculated, isolated molecules, 298.15 K, some bonds left out, ±0.5 kcal/mol)

### C=COC(C=CO)S(C)=O

| bond | radicals formed | enthalpy of homolysis (kcal/mol) |
| --- | --- | --- |
| C-O | C=C[O] + CS(=O)[CH]C=CO | 46.7 |
| C-C | C=CO[CH]S(C)=O + [CH]=CO | 107.1 |
| C-O | [CH]=CC(OC=C)S(C)=O + [OH] (hydroxyl radical) | 116.3 |
| C-S | C=CO[CH]C=CO + C[S]=O | 39.7 |
| C-S | C=COC(C=CO)[S]=O + [CH3] (methyl radical) | 59.3 |
| C-H | [CH]=COC(C=CO)S(C)=O + [H] (hydrogen atom) | 116.7 |
| C-H | C=[C]OC(C=CO)S(C)=O + [H] (hydrogen atom) | 113.3 |
| C-H | C=CO[C](C=CO)S(C)=O + [H] (hydrogen atom) | 84.5 |
| C-H | C=COC([C]=CO)S(C)=O + [H] (hydrogen atom) | 111.9 |
| C-H | C=COC(C=[C]O)S(C)=O + [H] (hydrogen atom) | 110.5 |
| O-H | C=COC(C=C[O])S(C)=O + [H] (hydrogen atom) | 90.5 |
| C-H | [CH2]S(=O)C(C=CO)OC=C + [H] (hydrogen atom) | 106.1 |

### CC(C)C1=CC2C=CCC1C2

| bond | radicals formed | enthalpy of homolysis (kcal/mol) |
| --- | --- | --- |
| C-C | C[CH]C (isopropyl radical) + [C]1=CC2C=CCC1C2 | 103.4 |
| C-H | [CH2]C(C)C1=CC2C=CCC1C2 + [H] (hydrogen atom) | 102.2 |
| C-H | C[C](C)C1=CC2C=CCC1C2 + [H] (hydrogen atom) | 81.8 |
| C-H | CC(C)C1=[C]C2C=CCC1C2 + [H] (hydrogen atom) | 113.6 |
| C-H | CC(C)C1=C[C]2C=CCC1C2 + [H] (hydrogen atom) | 103.8 |
| C-H | CC(C)C1=CC2[C]=CCC1C2 + [H] (hydrogen atom) | 109.9 |
| C-H | CC(C)C1=CC2C=[C]CC1C2 + [H] (hydrogen atom) | 108.9 |
| C-H | CC(C)C1=CC2C=C[CH]C1C2 + [H] (hydrogen atom) | 83.7 |
| C-H | CC(C)C1=CC2C=CC[C]1C2 + [H] (hydrogen atom) | 102.1 |
| C-H | CC(C)C1=CC2[CH]C1CC=C2 + [H] (hydrogen atom) | 102.8 |

### C=CC(CN)OC(=O)CC(=C)C

| bond | radicals formed | enthalpy of homolysis (kcal/mol) |
| --- | --- | --- |
| C-C | [CH]=C (vinyl radical) + C=C(C)CC(=O)O[CH]CN | 99.9 |
| C-C | C=C[CH]OC(=O)CC(=C)C + [CH2]N | 68.6 |
| C-N | [CH2]C(C=C)OC(=O)CC(=C)C + [NH2] (amino radical) | 88.1 |
| C-O | C=C[CH]CN + C=C(C)CC([O])=O | 77.3 |
| C-O | C=CC([O])CN + C=C(C)C[C]=O | 99.4 |
| C-C | C=CC(CN)O[C]=O + [CH2]C(=C)C | 79.4 |
| C-C | [CH2]C(=O)OC(C=C)CN + C=[C]C | 94.9 |
| C-C | C=[C]CC(=O)OC(C=C)CN + [CH3] (methyl radical) | 101.2 |
| C-H | [CH]=CC(CN)OC(=O)CC(=C)C + [H] (hydrogen atom) | 112.2 |
| C-H | C=[C]C(CN)OC(=O)CC(=C)C + [H] (hydrogen atom) | 109.4 |
| C-H | C=C[C](CN)OC(=O)CC(=C)C + [H] (hydrogen atom) | 86.3 |
| C-H | C=CC([CH]N)OC(=O)CC(=C)C + [H] (hydrogen atom) | 90.7 |
| N-H | C=CC(C[NH])OC(=O)CC(=C)C + [H] (hydrogen atom) | 101.4 |
| C-H | C=CC(CN)OC(=O)[CH]C(=C)C + [H] (hydrogen atom) | 85.1 |
| C-H | [CH]=C(C)CC(=O)OC(C=C)CN + [H] (hydrogen atom) | 112.4 |
| C-H | [CH2]C(=C)CC(=O)OC(C=C)CN + [H] (hydrogen atom) | 88.6 |

### Fc1cccc(NCC(F)(F)F)c1

| bond | radicals formed | enthalpy of homolysis (kcal/mol) |
| --- | --- | --- |
| C-F | [F] (fluorine atom) + FC(F)(F)CNc1c[c]ccc1 | 126.7 |
| C-N | Fc1c[c]ccc1 + [NH]CC(F)(F)F | 101.1 |
| C-N | [NH]c1cccc(F)c1 + [CH2]C(F)(F)F | 74.4 |
| C-C | [CH2]Nc1cccc(F)c1 + F[C](F)F | 89.6 |
| C-F | F[C](F)CNc1cccc(F)c1 + [F] (fluorine atom) | 126.8 |
| C-H | Fc1[c]ccc(NCC(F)(F)F)c1 + [H] (hydrogen atom) | 116.4 |
| C-H | Fc1c[c]cc(NCC(F)(F)F)c1 + [H] (hydrogen atom) | 113.0 |
| C-H | Fc1cc[c]c(NCC(F)(F)F)c1 + [H] (hydrogen atom) | 113.1 |
| N-H | Fc1cccc([N]CC(F)(F)F)c1 + [H] (hydrogen atom) | 88.4 |
| C-H | Fc1cccc(N[CH]C(F)(F)F)c1 + [H] (hydrogen atom) | 90.4 |
| C-H | Fc1[c]c(NCC(F)(F)F)ccc1 + [H] (hydrogen atom) | 114.9 |

### O=S(=O)(Nc1nnn[nH]1)c1ncc(O)nc1Cl

| bond | radicals formed | enthalpy of homolysis (kcal/mol) |
| --- | --- | --- |
| N-S | O=[S](=O)c1ncc(O)nc1Cl + [NH]c1nnn[nH]1 | 65.8 |
| C-N | [NH]S(=O)(=O)c1ncc(O)nc1Cl + [c]1nnn[nH]1 | 115.1 |
| C-S | O=[S](=O)Nc1nnn[nH]1 + Oc1cn[c]c(Cl)n1 | 78.9 |
| C-O | O=S(=O)(Nc1nnn[nH]1)c1nc[c]nc1Cl + [OH] (hydroxyl radical) | 116.6 |
| C-Cl | O=S(=O)(Nc1nnn[nH]1)c1[c]nc(O)cn1 + [Cl] (chlorine atom) | 90.9 |
| N-H | O=S(=O)([N]c1nnn[nH]1)c1ncc(O)nc1Cl + [H] (hydrogen atom) | 98.6 |
| N-H | O=S(=O)(NC1=NN=N[N]1)c1ncc(O)nc1Cl + [H] (hydrogen atom) | 104.4 |
| C-H | O=S(=O)(Nc1nnn[nH]1)c1n[c]c(O)nc1Cl + [H] (hydrogen atom) | 111.0 |
| O-H | [O]c1cnc(S(=O)(=O)Nc2nnn[nH]2)c(Cl)n1 + [H] (hydrogen atom) | 99.1 |

### CSc1ccc2cccc(Cl)c2c1

| bond | radicals formed | enthalpy of homolysis (kcal/mol) |
| --- | --- | --- |
| C-S | [CH3] (methyl radical) + [S]c1ccc2cccc(Cl)c2c1 | 68.1 |
| C-S | C[S] + Clc1cccc2cc[c]cc12 | 87.7 |
| C-Cl | CSc1ccc2ccc[c]c2c1 + [Cl] (chlorine atom) | 97.6 |
| C-H | [CH2]Sc1ccc2cccc(Cl)c2c1 + [H] (hydrogen atom) | 94.6 |
| C-H | CSc1[c]cc2cccc(Cl)c2c1 + [H] (hydrogen atom) | 113.6 |
| C-H | CSc1c[c]c2cccc(Cl)c2c1 + [H] (hydrogen atom) | 113.2 |
| C-H | CSc1ccc2[c]ccc(Cl)c2c1 + [H] (hydrogen atom) | 113.7 |
| C-H | CSc1ccc2c[c]cc(Cl)c2c1 + [H] (hydrogen atom) | 113.2 |
| C-H | CSc1ccc2cc[c]c(Cl)c2c1 + [H] (hydrogen atom) | 114.3 |
| C-H | CSc1[c]c2c(Cl)cccc2cc1 + [H] (hydrogen atom) | 113.1 |

### CSN1CC(N)CC1=O

| bond | radicals formed | enthalpy of homolysis (kcal/mol) |
| --- | --- | --- |
| C-S | [CH3] (methyl radical) + NC1CC(=O)N([S])C1 | 64.2 |
| N-S | C[S] + NC1C[N]C(=O)C1 | 72.2 |
| C-N | CSN1C[CH]CC1=O + [NH2] (amino radical) | 85.1 |
| C-H | [CH2]SN1CC(N)CC1=O + [H] (hydrogen atom) | 95.7 |
| C-H | CSN1[CH]C(N)CC1=O + [H] (hydrogen atom) | 94.2 |
| C-H | CSN1C[C](N)CC1=O + [H] (hydrogen atom) | 91.5 |
| N-H | CSN1CC([NH])CC1=O + [H] (hydrogen atom) | 100.8 |
| C-H | CSN1CC(N)[CH]C1=O + [H] (hydrogen atom) | 96.1 |